Heart of single atoms of Mg and O, Mg10O10, calculated:

Start (Å):
O (-0.05, 2.00, -0.10); Mg (0.73, 3.60, 0.03); O (2.32, 4.61, -0.13); Mg (4.33, 4.49, 0.09); O (5.75, 3.24, -0.02); Mg (6.27, 1.51, -0.07); O (5.73, -0.36, -0.02); Mg (4.39, -1.83, -0.06); O (3.08, -3.05, -0.02); Mg (1.57, -4.39, 0.04); O (0.42, -5.75, -0.04); Mg (-1.76, -4.29, 0.02); O (-3.01, -3.11, 0.08); Mg (-4.52, -1.76, -0.09); O (-5.69, -0.36, -0.02); Mg (-6.29, 1.51, 0.10); O (-5.75, 3.22, -0.09); Mg (-4.31, 4.42, 0.03); O (-2.45, 4.71, -0.02); Mg (-0.92, 3.75, 0.05)

Relaxed: Mg10O10
Energy released: 13.5 eV, ±2%

Relaxed positions (Å):
O -0.01 6.40 -0.00
Mg 1.73 5.99 -0.01
O 3.38 5.29 -0.02
Mg 4.53 3.92 -0.02
O 5.46 2.38 -0.02
Mg 5.61 0.60 -0.03
O 5.47 -1.19 -0.03
Mg 4.57 -2.73 -0.02
O 3.41 -4.10 -0.02
Mg 1.75 -4.78 -0.01
O 0.01 -5.17 -0.02
Mg -1.74 -4.75 -0.01
O -3.39 -4.05 -0.01
Mg -4.56 -2.70 -0.01
O -5.50 -1.17 -0.00
Mg -5.64 0.61 0.00
O -5.49 2.40 0.00
Mg -4.57 3.93 0.00
O -3.41 5.30 0.00
Mg -1.76 5.99 0.00